# Computed geometry (gas phase, Å, at the energy minimum)

24
C12H10ClN
Cl -5.1361 2.1712 0.5740
C -3.5151 1.7851 0.1105
H -2.9812 3.8330 -0.2226
H 1.4630 -2.5475 1.8417
C 1.0199 -0.9411 0.5782
C 4.1619 -2.4198 0.9647
C 2.9228 -2.5636 0.1943
C -3.1085 0.4584 0.0799
H 2.7779 -3.6263 -0.0044
H 3.0556 -2.0744 -0.7678
H -0.6659 3.2830 -0.8965
C -1.3466 2.4896 -0.6175
H 0.1745 -0.6755 1.1997
H 0.8818 1.5351 -1.8062
H -3.8074 -0.3248 0.3331
C -0.8970 1.1647 -0.6286
N 5.1299 -2.2985 1.5848
C -1.8046 0.1556 -0.2908
C 1.3056 -0.0667 -0.5476
C 0.4852 0.8840 -1.0357
H -1.5002 -0.8795 -0.3483
C 1.7391 -2.0132 0.9422
H 2.2888 -0.1365 -0.9952
C -2.6434 2.8078 -0.2417

Structure: N#CC/C=C\C=C/c1ccc(Cl)cc1

24
C12H10ClN
C 2.1486 0.7186 -1.0352
H 2.1272 3.9282 -0.8876
C 2.4943 1.9181 -1.5271
H 2.8754 -0.0813 -1.1184
C -1.7031 -0.5589 0.8709
H -1.7203 -4.1624 2.2629
C -2.8295 -2.3500 1.9983
C 0.6665 -0.8714 0.0799
H -3.7203 -0.4417 1.6027
Cl -4.2425 -2.9652 2.7821
H 1.4596 -1.6066 -0.0135
H 0.1279 1.1224 -0.3131
C -0.5528 -1.3459 0.7310
C -1.7081 -3.1560 1.8723
H 0.2960 -3.2733 1.1389
N 1.3029 4.1402 -3.8983
H 3.4660 2.0317 -1.9890
C -0.5812 -2.6478 1.2394
C -2.8352 -1.0514 1.4991
H 0.6679 2.9699 -1.0518
C 0.8962 0.3650 -0.3991
C 1.4446 3.7107 -2.8346
C 1.6442 3.1580 -1.4917
H -1.7243 0.4490 0.4818

Structure: N#CC/C=C\C=C\c1ccc(Cl)cc1

24
C12H10FN
C -0.3993 -0.9485 0.9688
C -0.4626 -1.3559 -0.3136
H 0.3222 1.8288 2.8831
H 2.1416 1.6663 -2.7444
C 1.2881 1.0065 -2.6993
C 0.4788 0.8545 -3.8099
C 0.1658 0.7788 2.6738
H -0.6708 -1.6735 1.7252
C 0.2636 -0.1413 3.8598
C 0.9843 0.2849 -1.5514
H -1.7381 -1.3941 -2.6560
H 1.6283 0.3690 -0.6879
C -0.6085 -0.0008 -3.8186
C -0.0856 0.4002 1.4120
H -1.2079 -0.0980 -4.7113
N -1.5812 0.4100 5.6394
H 0.1711 -1.1856 3.5715
C -0.1182 -0.5748 -1.5094
H -0.8204 -2.3617 -0.5004
C -0.8930 -0.7187 -2.6655
H 1.2358 -0.0261 4.3414
C -0.7654 0.1585 4.8601
F 0.7670 1.5479 -4.9221
H -0.0955 1.1737 0.6549

Structure: N#CC/C=C\C=C/c1ccc(F)cc1